Computed molecules in contact (isolated molecules, best geometry found, against the relaxed molecules far apart, ±0.1 kcal/mol)

pair                                                      energy gained on contact (kcal/mol)  closest contact
hydrogen cyanide (C#N) with chlorobenzene (Clc1ccccc1)    3.6                                  H···C 2.64 Å
COC(=O)[P@@H]C with methylamine (CN)                      4.9                                  O···H 2.24 Å
dimethyl disulfide (CSSC) with indole (c1ccc2[nH]ccc2c1)  5.8                                  H···H 2.70 Å
C/N=C/N(C)C with benzonitrile (N#Cc1ccccc1)               6.0                                  H···H 2.41 Å
N=C(O)C[SiH3] with aniline (Nc1ccccc1)                    7.0                                  H···H 2.35 Å
C=C(C)/C=C/O with hydrogen fluoride (F)                   7.4                                  O···H 1.73 Å